# Computed reaction energies (gas phase, 298.15 K, machine-learned potential, ±3 kJ/mol)

reaction	type	reaction enthalpy (kJ/mol)	ΔG (kJ/mol)
C=CC(OC=N)C(F)(F)Cl + hydrogen chloride (Cl) ⇌ C=CC(OC=N)C(F)F + chlorine (ClCl)	reverse of the chlorination of a saturated carbon	119.4	115.4
N=COC(CCBr)C(F)F ⇌ C=CC(OC=N)C(F)F + hydrogen bromide (Br)	reverse of the addition of hydrogen bromide to the C=C bond	80.7	33.8
propene (C=CC) + N=COCC(F)F ⇌ C=CC(OC=N)C(F)F + methane (C)	reverse of the exchange of groups with methane	-15.6	-7.3
ethylene (C=C) + CC(OC=N)C(F)F ⇌ C=CC(OC=N)C(F)F + methane (C)	reverse of the exchange of groups with methane	-9.8	-7.2
CN(CCl)c1csc(C(F)(F)F)n1 + hydrogen chloride (Cl) ⇌ CN(C)c1csc(C(F)(F)F)n1 + chlorine (ClCl)	reverse of the chlorination of a saturated carbon	136.9	132.7
CN(C)c1nc(C(F)(F)F)sc1Cl + hydrogen chloride (Cl) ⇌ CN(C)c1csc(C(F)(F)F)n1 + chlorine (ClCl)	reverse of the chlorination of the aromatic ring	89.0	86.6
Cc1nc(N(C)C)cs1 + fluoroform (FC(F)F) ⇌ CN(C)c1csc(C(F)(F)F)n1 + methane (C)	reverse of the exchange of groups with methane	0.2	9.7
CN(C)c1nc(C(F)(F)F)sc1[N+](=O)[O-] + water (O) ⇌ CN(C)c1csc(C(F)(F)F)n1 + nitric acid (O[N+](=O)[O-])	reverse of the nitration of the aromatic ring with nitric acid	91.8	85.4
NCC(c1ccco1)C(O)O ⇌ NCC(C=O)c1ccco1 + water (O)	reverse of the hydration of the carbonyl group	49.1	-2.5
NCC(C=O)c1ccc(Cl)o1 + hydrogen chloride (Cl) ⇌ NCC(C=O)c1ccco1 + chlorine (ClCl)	reverse of the chlorination of the aromatic ring	112.1	110.1
NCC(CO)c1ccco1 ⇌ NCC(C=O)c1ccco1 + hydrogen ([H][H])	reverse of the hydrogenation of the C=O bond	85.7	45.8
NCC(Cl)(C=O)c1ccco1 + hydrogen chloride (Cl) ⇌ NCC(C=O)c1ccco1 + chlorine (ClCl)	reverse of the chlorination of a saturated carbon	118.7	116.7
C1=CCC(c2ccccc2)CC1 + hydrogen chloride (Cl) ⇌ ClC1CCC(c2ccccc2)CC1	reverse of the loss of hydrogen chloride	-68.6	-22.3
Clc1ccc(C2CCC(Cl)CC2)cc1 + hydrogen chloride (Cl) ⇌ ClC1CCC(c2ccccc2)CC1 + chlorine (ClCl)	reverse of the chlorination of the aromatic ring	123.3	120.0
Clc1ccccc1C1CCC(Cl)CC1 + hydrogen chloride (Cl) ⇌ ClC1CCC(c2ccccc2)CC1 + chlorine (ClCl)	reverse of the chlorination of the aromatic ring	121.9	117.9
OC1CCC(c2ccccc2)CC1 + hydrogen chloride (Cl) ⇌ ClC1CCC(c2ccccc2)CC1 + water (O)	reverse of the exchange of chlorine for hydroxyl	-24.6	-26.3
FC(F)C1OC1(Cl)Cl + hydrogen chloride (Cl) ⇌ FC(F)C1OC1Cl + chlorine (ClCl)	reverse of the chlorination of a saturated carbon	107.4	104.7
CC1OC1Cl + FCF ⇌ FC(F)C1OC1Cl + methane (C)	reverse of the exchange of groups with methane	-11.9	-5.0
OC(Cl)C(O)C(F)F ⇌ FC(F)C1OC1Cl + water (O)	reverse of the opening of the epoxide with water	115.5	68.7
FC(F)C1=CO1 + hydrogen chloride (Cl) ⇌ FC(F)C1OC1Cl	reverse of the loss of hydrogen chloride	-277.0	-224.3
N=Cc1ccc([N+](=O)[O-])cc1[N+](=O)[O-] + water (O) ⇌ N=Cc1ccc([N+](=O)[O-])cc1 + nitric acid (O[N+](=O)[O-])	reverse of the nitration of the aromatic ring with nitric acid	97.0	90.9
N=Cc1ccc(N)cc1 + 2 water (O) ⇌ N=Cc1ccc([N+](=O)[O-])cc1 + 3 hydrogen ([H][H])	reverse of the reduction of the nitro group with hydrogen	463.8	449.7
C=N + Cc1ccc([N+](=O)[O-])cc1 ⇌ N=Cc1ccc([N+](=O)[O-])cc1 + methane (C)	reverse of the exchange of groups with methane	-38.6	-28.4
N=Cc1ccc([N+](=O)[O-])c([N+](=O)[O-])c1 + water (O) ⇌ N=Cc1ccc([N+](=O)[O-])cc1 + nitric acid (O[N+](=O)[O-])	reverse of the nitration of the aromatic ring with nitric acid	78.3	72.2
CSCC(C)(C)OCCl + hydrogen chloride (Cl) ⇌ COC(C)(C)CSC + chlorine (ClCl)	reverse of the chlorination of a saturated carbon	132.7	128.7
COC(C)(C)CS(C)=O + water (O) ⇌ COC(C)(C)CSC + hydrogen peroxide (OO)	reverse of the oxidation of the sulfur atom with hydrogen peroxide	216.9	210.4
COC(C)(C)C + dimethyl sulfide (CSC) ⇌ COC(C)(C)CSC + methane (C)	reverse of the exchange of groups with methane	-11.7	-3.4
COC(C)(C)C(Cl)SC + hydrogen chloride (Cl) ⇌ COC(C)(C)CSC + chlorine (ClCl)	reverse of the chlorination of a saturated carbon	119.1	115.3